Calculated geometry (gas phase, Å, at the energy minimum)

CS[C@H]1C[C@H]1CF, C5H9FS:

Rotational constants (GHz): 2.658, 1.882, 1.264

16
CS[C@H]1C[C@H]1CF C5H9FS
C 0.989 -1.093 1.889
H 2.038 -1.219 1.632
S -0.062 -1.694 0.553
C -1.046 1.359 0.088
C -0.067 0.798 -0.884
F -0.377 1.897 1.188
H 0.765 -1.698 2.765
C 0.464 -0.610 -0.744
H -1.624 2.167 -0.359
C -0.532 -0.283 -1.820
H -1.537 -0.653 -1.675
H -0.194 -0.264 -2.844
H -1.716 0.584 0.458
H 0.638 1.515 -1.284
H 0.775 -0.049 2.101
H 1.486 -0.756 -1.065

CS[C@H]1C[C@@H]1CF, C5H9FS:

Rotational constants (GHz): 3.309, 1.411, 1.050

16
CS[C@H]1C[C@@H]1CF C5H9FS
H 1.905 1.955 -0.814
H -0.292 0.254 -1.531
H 1.767 1.322 0.843
F -1.544 1.588 1.038
C 0.148 -0.394 -0.783
H 0.002 -0.641 1.403
H 3.328 1.275 -0.004
H -2.419 0.312 -0.246
C 2.250 1.190 -0.123
C -0.603 -0.515 0.515
C -0.599 -1.656 -0.463
C -1.853 0.277 0.685
H -1.503 -1.854 -1.022
S 1.916 -0.458 -0.770
H -2.485 -0.127 1.475
H -0.017 -2.527 -0.203

O=C[C@H](CCO)CC1CCC1, C9H16O2:

Rotational constants (GHz): 2.221, 0.509, 0.491

27
O=C[C@H](CCO)CC1CCC1 C9H16O2
C -2.252 -0.660 0.371
C 2.292 -0.187 0.370
H 2.318 2.915 0.557
H -2.087 -1.060 1.373
H -3.448 -1.169 -1.354
H -3.910 -2.004 0.123
C -0.872 -0.338 -0.226
H 2.498 -0.894 -0.431
O -1.047 -0.731 -2.588
H -2.834 0.260 0.482
O -2.308 -2.804 -0.809
C -3.057 -1.656 -0.457
H 3.923 1.150 -0.213
H -1.208 1.133 -1.862
C 3.351 0.895 0.678
H -1.745 -2.555 -1.549
C 1.277 0.950 0.102
C 2.196 1.893 0.909
H -0.280 -1.255 -0.214
C -0.154 0.757 0.555
H 4.038 0.714 1.500
H 2.017 -0.738 1.271
H 1.895 1.911 1.957
H -0.711 1.696 0.460
H 1.311 1.224 -0.957
C -1.041 0.056 -1.667
H -0.161 0.498 1.617

O=C(N[C@H]1CCNO1)[C@@H]1CC[C@H]2CCC[C@@H]2C1, C13H22N2O2:

Rotational constants (GHz): 1.359, 0.197, 0.186

39
O=C(N[C@H]1CCNO1)[C@@H]1CC[C@H]2CCC[C@@H]2C1 C13H22N2O2
C -4.240 -0.376 -1.704
H -0.625 0.844 1.752
H 1.260 -0.077 -1.398
C -0.121 -0.543 0.208
H 0.062 -1.620 0.116
H -1.350 -2.016 -1.421
H 1.123 -1.547 2.540
H -3.151 -1.990 -2.711
C 1.096 0.206 -0.355
H 3.374 1.705 0.001
H 3.577 -0.976 2.829
C -2.969 -1.000 -2.297
H 2.514 -1.169 0.467
C 2.071 0.284 1.958
C 3.607 0.654 0.186
H -5.158 0.567 -3.439
C -1.347 -0.171 -0.600
O -2.602 -0.177 -3.398
C -0.352 -0.211 1.687
H 4.943 1.442 1.730
H 3.577 0.644 3.510
N -3.173 1.133 -3.198
H -1.201 -0.785 2.062
H 0.703 -0.185 3.570
H 5.224 -0.243 1.354
H 4.121 0.273 -0.695
O -1.804 0.964 -0.582
C 0.893 -0.476 2.535
N -1.891 -1.174 -1.340
C 2.313 -0.088 0.499
H 0.881 1.278 -0.339
H -4.065 -0.062 -0.680
H -5.063 -1.087 -1.721
H -2.612 1.518 -2.438
C 3.446 0.081 2.587
H 1.832 1.356 1.978
C -4.479 0.821 -2.628
C 4.445 0.507 1.479
H -4.856 1.697 -2.105

O=C(O)c1ccc(C(F)(F)F)s1, C6H3F3O2S:

Rotational constants (GHz): 2.207, 0.440, 0.392

15
O=C(O)c1ccc(C(F)(F)F)s1 C6H3F3O2S
H 2.331 0.478 0.860
C 2.022 -1.069 -1.521
F 1.856 -2.395 -1.582
O -2.631 1.347 1.900
C -0.984 0.371 0.507
C -2.355 0.694 0.928
S -0.646 -0.556 -0.896
H 0.128 1.347 2.067
C 1.325 0.295 0.521
C 0.155 0.758 1.164
O -3.276 0.172 0.095
F 3.269 -0.836 -1.111
H -4.139 0.431 0.442
F 1.913 -0.609 -2.772
C 1.034 -0.428 -0.604

CC[C@H](O)CSC, C5H12OS:

Rotational constants (GHz): 4.662, 1.002, 0.980

19
CC[C@H](O)CSC C5H12OS
H -0.626 -0.515 -0.449
H 1.781 -2.508 -1.156
H 1.785 0.727 0.944
H 1.508 -3.741 0.085
C -0.173 0.224 0.226
H -2.435 1.823 0.527
C 1.242 -2.738 -0.240
C -0.460 1.611 -0.316
O -0.768 0.127 1.507
C -1.951 1.889 -0.443
H -2.424 1.164 -1.106
H 0.004 2.340 0.352
H 0.171 -2.700 -0.418
H 0.025 1.707 -1.290
H 1.786 0.017 -0.679
C 1.326 -0.033 0.310
S 1.742 -1.614 1.077
H -2.129 2.883 -0.852
H -0.403 -0.664 1.922